## Geometry (computed, gas phase, Å, at the energy minimum)

### C#C/C=C\[C@H]1C[C@@H]1C(C)(C)C, C11H16

27
C#C/C=C\[C@H]1C[C@@H]1C(C)(C)C
C -0.653 -3.326 -2.617
C 0.349 1.670 2.326
H 2.215 0.835 -0.539
H 0.558 -0.942 -1.007
H 1.277 2.015 -1.560
C -1.143 -0.784 -3.101
H 1.227 -0.871 2.668
H 1.297 2.158 2.096
C -1.219 -0.184 1.737
C 1.240 -0.543 1.629
H -0.464 -4.353 -2.429
H -1.794 -0.569 -3.937
H -1.237 -0.527 2.773
H -0.721 1.727 -0.161
H -0.449 2.406 2.210
H 1.118 -1.427 1.004
C -0.870 -2.157 -2.834
H -2.040 0.522 1.601
H 2.222 -0.112 1.433
H -0.913 1.239 -2.646
C 0.121 0.471 1.406
C -0.642 0.226 -2.370
C 0.244 0.071 -1.215
C 0.056 0.981 -0.023
H -1.399 -1.041 1.087
H 0.370 1.357 3.371
C 1.251 1.160 -0.901

Rotational constants (GHz): 1.874, 0.604, 0.544

### NCc1ncnc(Oc2cscn2)c1C(F)(F)F, C9H7F3N4OS

25
NCc1ncnc(Oc2cscn2)c1C(F)(F)F
O -1.428 0.824 0.550
N -0.025 1.003 -1.257
H 2.817 -2.933 -0.661
C -0.270 0.510 -0.063
H -4.587 0.906 -2.534
C 1.161 0.684 -1.775
N 2.115 -0.030 -1.201
H 2.076 -3.153 0.778
F 0.098 0.117 2.895
C -3.963 1.291 -1.745
C 0.634 -0.302 0.642
C 1.866 -0.523 0.027
S -4.189 2.881 -1.136
C 0.208 -0.850 1.978
H 3.111 -1.184 1.664
H -2.568 3.376 0.656
H 3.907 -0.970 0.110
C -2.902 2.630 -0.041
F -0.974 -1.464 1.898
H 1.366 1.064 -2.767
N 2.899 -2.768 0.334
F 1.068 -1.752 2.465
C -2.417 1.375 -0.230
N -3.009 0.607 -1.182
C 3.007 -1.338 0.596

Rotational constants (GHz): 0.800, 0.226, 0.194